Proton affinities (calculated, isolated molecules, 298.15 K, ±2 kJ/mol):

**CC(C)C1CCN(S)C(=O)C1**

ion formed: atom, proton affinity (kJ/mol)
- CC(C)C1CCN(S)C(=[OH+])C1: O, 919.3

**CS(=O)(=O)c1cc2ccc(CN)cc2o1**

- CS(=O)(=O)c1cc2ccc(C[NH3+])cc2o1: N, 908.2
- CS(=O)(=[OH+])c1cc2ccc(CN)cc2o1: O, 833.6

**CSCC=NCc1ccccc1**

- CSCC=[NH+]Cc1ccccc1: N, 956.1
- C[SH+]CC=NCc1ccccc1: S, 847.3

**CS(=O)(=O)C1CC(CO)C(=O)O1**

- CS(=O)(=[OH+])C1CC(CO)C(=O)O1: O, 846.3
- CS(=O)(=O)C1CC(CO)C(=[OH+])O1: O, 843.4
- CS(=O)(=O)C1CC(C[OH2+])C(=O)O1: O, 820.6

**C=Cc1cccc(S(=O)(=O)NCC(=O)OC)c1**

- C=Cc1cccc(S(=O)(=O)NCC(=[OH+])OC)c1: O, 873.3
- C=Cc1cccc(S(=O)(=[OH+])NCC(=O)OC)c1: O, 870.6

**CN=C(CS(C)(=O)=O)OC**

- C[NH+]=C(CS(C)(=O)=O)OC: N, 944.1
- CN=C(CS(C)(=O)=O)[OH+]C: O, 824.5